Calculated electron affinities of radicals (gas phase, 298.15 K, ±0.5 kcal/mol)

| radical | anion | electron affinity (kcal/mol) |
| --- | --- | --- |
| [O]CC1CCC(F)CC1 | [O-]CC1CCC(F)CC1 | 48.1 |
| CCNS(=O)(=O)[CH]S | CCNS(=O)(=O)[CH-]S | 50.0 |
| CCNS(=O)(=O)C[S] | CCNS(=O)(=O)C[S-] | 70.6 |
| CC[N]S(=O)(=O)CS | CC[N-]S(=O)(=O)CS | 73.5 |